**Computed enthalpies of isomers (isolated molecules, 298.15 K)**

**C11H18N6O3 (±4 kJ/mol)**

isomer: enthalpy above the lowest of these (kJ/mol)
- NCO[C@H]1CCC[C@@H](NC(=O)c2ncnc(NO)n2)C1: 0.0
- CC(C)(NC(=O)c1nnno1)C(=O)N[C@H]1CCCCN1: 12.9
- CC(C)(CNC(=O)[C@H]1CN1)[C@@H](Cn1ncnn1)C(=O)O: 20.1
- CC(=O)[C@H]1CNCCC[C@@H](OC(=O)c2nnn[nH]2)[C@H]1N: 54.5
- COc1nnn(C(=O)O[C@H]2CN[C@@H]3CNCC[C@H]3C2)n1: 73.7
- O=CO[C@H](CN[C@@H]1CC[C@H]2NCN[C@H]2C1)c1nnno1: 164.9
- CN1CC[C@H](C(=O)Nc2cnc(NN)o2)C[C@H]1/C=N/O: 171.4

**C8H9BrO2 (±2 kJ/mol)**

- OC(O)(CBr)c1ccccc1: 0.0
- O=C(O)C/C=C/C=C/C=C\Br: 106.5

**C12H21N5O2S (±1.3 kJ/mol)**

- CC[C@]1(Oc2nc(C(N)=O)ns2)CCCN(C)[C@H](N)C1: 0.0
- CC[C@]1(Oc2nc(C(N)=O)ns2)CCCN(C)[C@@H](N)C1: 1.1

**C7H10O4 (±0.9 kJ/mol)**

- COC/C=C/C(=O)CC(=O)O: 0.0
- COC/C=C\C(=O)CC(=O)O: 4.1

**C16H26BN3O4 (±1.4 kJ/mol)**

- N[C@H]1[C@@H](B(O)O)CCCC[C@]1(CCO)NC(=O)Nc1ccccc1: 0.0
- N[C@H]1[C@H](B(O)O)CCCC[C@]1(CCO)NC(=O)Nc1ccccc1: 4.6
- N[C@H]1[C@H](B(O)O)CCCC[C@@]1(CCO)NC(=O)Nc1ccccc1: 9.6
- N[C@H]1[C@@H](B(O)O)CCCC[C@@]1(CCO)NC(=O)Nc1ccccc1: 17.8

**C5H6N2O4 (±2 kJ/mol)**

- CCOc1nnc(C(=O)O)o1: 0.0
- COC(=O)c1coc(NO)n1: 117.2
- COCc1cc([N+](=O)[O-])on1: 428.3

**C10H8ClN (±0.9 kJ/mol)**

- N#CC/C=C/c1ccc(Cl)cc1: 0.0
- N#CC/C=C\c1ccc(Cl)cc1: 8.6

**C16H29FN6S (±1.4 kJ/mol)**

- CS[C@H]1N(C(C)(C)C)CCC[C@]1(/N=N/[C@@H]1CC[C@](F)(C#N)C1)NN: 0.0
- CS[C@H]1N(C(C)(C)C)CCC[C@]1(/N=N/[C@@H]1CC[C@@](F)(C#N)C1)NN: 1.9
- CS[C@H]1N(C(C)(C)C)CCC[C@@]1(/N=N/[C@H]1CC[C@](F)(C#N)C1)NN: 4.0